# Heats of reaction (calculated, isolated molecules, 298.15 K, ±4 kJ/mol)

| reaction | reaction enthalpy (kJ/mol) | ΔG (kJ/mol) |
| --- | --- | --- |
| CS(=O)C1C(=O)OCC1c1ccccc1 + nitric acid, O[N+](=O)[O-] ⇌ CS(=O)C1C(=O)OCC1c1ccc([N+](=O)[O-])cc1 + water, O | -124.2 | -117.5 |